## Heats of reaction, calculated (gas phase, 298.15 K, ±0.03 eV)

{"reaction": "NC1CC(=O)N(O)C1 + ClCl = NC1(Cl)CC(=O)N(O)C1 + Cl", "type": "chlorination of a saturated carbon", "delta_h_ev": -1.442, "delta_g_ev": -1.415, "log10_k": 23.9}